**Tautomeric equilibria, computed (isolated molecules, 298.15 K, ±0.018 eV)**

| tautomer A | tautomer B | ΔH (A to B) (eV) | ΔG (A to B) (eV) |
| --- | --- | --- | --- |
| C=C(O)CC(N)COC | COCC(N)CC(C)=O | -0.364 | -0.437 |
| COCC(N)C=C(C)O | COCC(N)CC(C)=O | -0.230 | -0.288 |
| C=C(O)OCC(N)COC | COCC(N)COC(C)=O | -1.191 | -1.202 |
| CSC(N)CC=C(O)O | CSC(N)CCC(=O)O | -0.948 | -0.978 |
| CSC(N)CC=C(C)O | CSC(N)CCC(C)=O | -0.399 | -0.408 |
| C=C(O)CCC(N)SC | CSC(N)CCC(C)=O | -0.585 | -0.569 |
| CSCC(N)C=C(C)O | CSCC(N)CC(C)=O | -0.371 | -0.409 |
| C=C(O)CC(N)CSC | CSCC(N)CC(C)=O | -0.490 | -0.544 |
| C[Si](C)(C)CC(N)C=C(O)O | C[Si](C)(C)CC(N)CC(=O)O | -0.917 | -0.899 |
| Cc1ccc(C(N)C=[N+]([O-])O)cc1 | Cc1ccc(C(N)C[N+](=O)[O-])cc1 | -0.553 | -0.547 |